**Vibrations, computed (isolated molecules, harmonic)**

**COC(=O)CSSCC(F)(F)F, C5H7F3O2S2**

Frequencies (harmonic, cm-1): 17, 40, 52, 61, 93, 144, 160, 174, 181, 233, 239, 326, 360, 378, 393, 522, 539, 540, 569, 647, 692, 768, 778, 858, 890, 895, 913, 1034, 1112, 1166, 1185, 1195, 1207, 1227, 1276, 1307, 1337, 1348, 1429, 1458, 1480, 1498, 1508, 1798, 3065, 3069, 3083, 3120, 3153, 3161, 3186
Zero-point energy: 334.1 kJ/mol
Entropy at 298.15 K (vibrations below 60 cm^-1 counted as 60): 494.5 J/(mol K)
Rotational constants (GHz): 1.269, 0.359, 0.314

**C=C[C@@H](N/C=C\C(C)=O)c1ccncc1, C12H14N2O**

Frequencies (harmonic, cm-1): 22, 27, 32, 49, 74, 101, 107, 151, 203, 260, 283, 315, 349, 377, 383, 435, 512, 545, 551, 591, 622, 675, 679, 729, 755, 757, 794, 819, 877, 889, 905, 952, 974, 983, 991, 1000, 1006, 1008, 1015, 1050, 1054, 1091, 1110, 1157, 1190, 1232, 1241, 1245, 1260, 1276, 1306, 1331, 1338, 1365, 1392, 1426, 1447, 1456, 1473, 1487, 1523, 1529, 1612, 1635, 1645, 1691, 1704, 3017, 3045, 3117, 3156, 3161, 3162, 3167, 3172, 3174, 3184, 3197, 3218, 3249, 3443
Zero-point energy: 625.2 kJ/mol
Entropy at 298.15 K (vibrations below 60 cm^-1 counted as 60): 513.5 J/(mol K)
Rotational constants (GHz): 0.949, 0.350, 0.292

**N#CCCSSCc1ccc(C(F)(F)F)cc1, C11H10F3NS2**

Frequencies (harmonic, cm-1): 7, 13, 33, 41, 60, 82, 107, 134, 170, 177, 201, 224, 281, 326, 329, 345, 375, 406, 418, 428, 489, 513, 525, 585, 598, 626, 644, 689, 735, 762, 764, 768, 836, 856, 859, 896, 943, 977, 992, 993, 1038, 1054, 1091, 1122, 1158, 1178, 1181, 1205, 1214, 1229, 1250, 1266, 1312, 1337, 1349, 1357, 1358, 1447, 1467, 1470, 1484, 1558, 1628, 1666, 2296, 3056, 3061, 3069, 3113, 3125, 3139, 3180, 3190, 3211, 3215
Zero-point energy: 504.1 kJ/mol
Entropy at 298.15 K (vibrations below 60 cm^-1 counted as 60): 558.6 J/(mol K)
Rotational constants (GHz): 0.553, 0.247, 0.200

**O=C(Cc1ccncc1)OCO, C8H9NO3**

Frequencies (harmonic, cm-1): 8, 26, 53, 122, 159, 217, 267, 320, 383, 401, 485, 516, 534, 583, 672, 678, 743, 785, 818, 859, 885, 896, 962, 981, 1004, 1007, 1009, 1076, 1093, 1105, 1134, 1159, 1232, 1244, 1265, 1296, 1316, 1337, 1372, 1423, 1447, 1462, 1484, 1522, 1532, 1614, 1646, 1779, 3075, 3086, 3150, 3174, 3176, 3180, 3196, 3198, 3800
Zero-point energy: 436.3 kJ/mol
Entropy at 298.15 K (vibrations below 60 cm^-1 counted as 60): 432.1 J/(mol K)
Rotational constants (GHz): 2.278, 0.480, 0.451

**CN[C@@H]1C[C@H]2O[C@@H](C(F)F)N[C@@H]2[C@H]1C(=O)Nc1ccncc1, C14H18F2N4O2**

Frequencies (harmonic, cm-1): 27, 36, 39, 54, 66, 75, 84, 98, 128, 165, 184, 201, 235, 251, 255, 285, 306, 317, 353, 369, 391, 403, 446, 492, 542, 548, 552, 568, 584, 653, 674, 680, 684, 744, 764, 773, 795, 810, 835, 840, 854, 878, 883, 912, 947, 978, 978, 998, 1007, 1008, 1016, 1039, 1049, 1086, 1089, 1093, 1110, 1113, 1128, 1158, 1164, 1170, 1187, 1195, 1201, 1211, 1226, 1238, 1252, 1257, 1264, 1275, 1314, 1324, 1334, 1351, 1355, 1366, 1378, 1397, 1409, 1416, 1424, 1444, 1456, 1464, 1467, 1493, 1498, 1517, 1529, 1532, 1572, 1642, 1649, 1762, 2978, 3005, 3008, 3040, 3054, 3064, 3074, 3095, 3112, 3126, 3134, 3169, 3174, 3186, 3257, 3453, 3535, 3542
Zero-point energy: 857.5 kJ/mol
Entropy at 298.15 K (vibrations below 60 cm^-1 counted as 60): 605.3 J/(mol K)
Rotational constants (GHz): 0.513, 0.139, 0.115

**CC(=O)c1cccc(C(=O)OCN)c1, C10H11NO3**

Frequencies (harmonic, cm-1): 37, 45, 68, 99, 145, 146, 174, 189, 214, 293, 316, 367, 422, 429, 451, 455, 494, 538, 604, 607, 674, 699, 759, 770, 815, 841, 848, 922, 947, 956, 969, 970, 1017, 1017, 1049, 1103, 1109, 1131, 1181, 1183, 1266, 1291, 1318, 1330, 1347, 1398, 1402, 1427, 1468, 1478, 1487, 1506, 1518, 1630, 1653, 1671, 1748, 1762, 3048, 3111, 3118, 3168, 3176, 3195, 3212, 3213, 3222, 3544, 3639
Zero-point energy: 522.8 kJ/mol
Entropy at 298.15 K (vibrations below 60 cm^-1 counted as 60): 480.2 J/(mol K)
Rotational constants (GHz): 1.603, 0.337, 0.285